## Computed enthalpies of isomers (isolated molecules, 298.15 K)

### C3H5NO4 (±1.5 kJ/mol)

isomer: ΔH relative to the lowest isomer listed (kJ/mol)
- COC(=O)NC(=O)O: 0.0
- NC(C(=O)O)C(=O)O: 24.7
- O=CN(CO)C(=O)O: 46.6
- O=C(CO)O/N=C\O: 275.3
- O=C(O)CC[N+](=O)[O-]: 324.1
- O=NOCCC(=O)O: 331.8
- C[C@@H](C(=O)O)[N+](=O)[O-]: 338.2
- O=C(O)N(O)[C@@H]1CO1: 343.6
- CC(=O)OC[N+](=O)[O-]: 365.6
- O=C[C@@H](O)C[N+](=O)[O-]: 429.2
- O=[N+]([O-])/C=C/C(O)O: 452.6
- O=[N+]([O-])OC[C@@H]1CO1: 640.1

### C14H24ClN5O2 (±1.3 kJ/mol)

- CC(=O)N[C@@]1(NN)CNC[C@]1(Cl)/C=N/[C@@H]1CC[C@H](C(C)=O)C1: 0.0
- CC(=O)N[C@@]1(NN)CNC[C@@]1(Cl)/C=N/[C@@H]1CC[C@@H](C(C)=O)C1: 13.2
- CC(=O)N[C@@]1(NN)CNC[C@@]1(Cl)/C=N\[C@H]1CC[C@H](C(C)=O)C1: 26.2
- CC(=O)N[C@@]1(NN)CNC[C@@]1(Cl)/C=N\[C@@H]1CC[C@@H](C(C)=O)C1: 34.4

### C10H12O2 (±0.9 kJ/mol)

- COc1cccc(/C=C/CO)c1: 0.0
- COc1cccc(/C=C\CO)c1: 7.7

### C9H17FNP (±0.9 kJ/mol)

- C=C[C@@H]1N[C@H](F)CC[C@@H]1P(C)C: 0.0
- C=C[C@@H]1N[C@@H](F)CC[C@H]1P(C)C: 0.8
- C=C[C@@H]1N[C@H](F)CC[C@H]1P(C)C: 10.6
- C=C[C@@H]1N[C@@H](F)CC[C@@H]1P(C)C: 17.1

### C6H3N3O2 (±2 kJ/mol)

- N#Cc1nccc(C(=O)O)n1: 0.0
- N#Cc1ccnc(C(=O)O)n1: 13.1
- N#Cc1ccc(C(=O)O)nn1: 85.2
- C#Cc1ccnc([N+](=O)[O-])n1: 464.3
- C#Cc1ccc([N+](=O)[O-])nn1: 551.5

### C7H13NOS (±0.8 kJ/mol)

- CC(C)(C)CC(=O)/N=C/S: 0.0
- CC(C)(C)CC(=O)/N=C\S: 2.1

### C9H17NS (±0.9 kJ/mol)

- C1CC[C@@H]2CSCC[C@H]2NC1: 0.0
- C1CC[C@@H]2CSCC[C@@H]2NC1: 3.3

### C14H20N2O6 (±1.3 kJ/mol)

- CCO[C@@]1(CC(=O)n2nccc2C)CO[C@@H](O)O[C@H]1C(C)=O: 0.0
- CCO[C@@]1(CC(=O)n2nccc2C)CO[C@H](O)O[C@H]1C(C)=O: 0.1
- CCO[C@@]1(CC(=O)n2nccc2C)CO[C@H](O)O[C@@H]1C(C)=O: 4.6
- CCO[C@@]1(CC(=O)n2nccc2C)CO[C@@H](O)O[C@@H]1C(C)=O: 5.3